## Calculated electron affinities of radicals (isolated molecules, 298.15 K, ±0.6 kcal/mol)

radical: anion; electron affinity (kcal/mol)
C[C](C=O)CCCl: C[C-](C=O)CCCl; 45.3
CC(C)(C[N]C(=O)c1nnns1)c1cnccn1: CC(C)(C[N-]C(=O)c1nnns1)c1cnccn1; 88.1
[O]C1COC(Br)C1: [O-]C1COC(Br)C1; 58.4
[O]P(=O)(O)OCC(O)Cc1ccccc1: O=P([O-])(O)OCC(O)Cc1ccccc1; 110.3
CCc1ccc2ccc([S])cc2n1: CCc1ccc2ccc([S-])cc2n1; 60.0
CS(=O)[C](CO)OP(=O)(O)O: CS(=O)[C-](CO)OP(=O)(O)O; 59.3
CS(=O)C(CO)OP([O])(=O)O: CS(=O)C(CO)OP(=O)([O-])O; 109.1
C=NOC(=O)[CH]c1ccc(N)cc1: C=NOC(=O)[CH-]c1ccc(N)cc1; 43.1
C=NOC(=O)Cc1ccc([NH])cc1: C=NOC(=O)Cc1ccc([NH-])cc1; 41.9
[CH2]C(=O)CC(NC(C)=O)OC(C)=O: [CH2-]C(=O)CC(NC(C)=O)OC(C)=O; 61.7
CC(=O)[CH]C(NC(C)=O)OC(C)=O: CC(=O)[CH-]C(NC(C)=O)OC(C)=O; 64.7
CC(=O)CC([N]C(C)=O)OC(C)=O: CC(=O)CC([N-]C(C)=O)OC(C)=O; 76.2
[CH2]C(=O)NC(CC(C)=O)OC(C)=O: [CH2-]C(=O)NC(CC(C)=O)OC(C)=O; 43.8
[CH2]C(=O)OC(CC(C)=O)NC(C)=O: [CH2-]C(=O)OC(CC(C)=O)NC(C)=O; 54.8
[CH2]C(=O)OC1CCCC1CN: [CH2-]C(=O)OC1CCCC1CN; 46.2
CC(=O)OC1CCCC1C[NH]: CC(=O)OC1CCCC1C[NH-]; 23.1
[CH2]S(=O)(=O)C1(OC)CCCCC(C=O)N1: [CH2-]S(=O)(=O)C1(OC)CCCCC(C=O)N1; 54.8
COC1(S(C)(=O)=O)CCCC[C](C=O)N1: COC1(S(C)(=O)=O)CCCC[C-](C=O)N1; 45.9
COC1(S(C)(=O)=O)CCCCC(C=O)[N]1: COC1(S(C)(=O)=O)CCCCC(C=O)[N-]1; 54.9